Heats of reaction, calculated (gas phase, 298.15 K, ±2 kJ/mol)

reaction: type; ΔH (kJ/mol)
CN(CC=O)[N+](=O)[O-] + C -> CC=O + CN(C)[N+](=O)[O-]: exchange of groups with methane; 8
CN(CC=O)[N+](=O)[O-] + ClCl -> CN(C(Cl)C=O)[N+](=O)[O-] + Cl: chlorination of a saturated carbon; -113
CN(CC=O)[N+](=O)[O-] + C#N -> CN(CC(O)C#N)[N+](=O)[O-]: addition of hydrogen cyanide to the carbonyl group; -57
CN(CC=O)[N+](=O)[O-] + O -> CN(CC(O)O)[N+](=O)[O-]: hydration of the carbonyl group; -34
CN(CC=O)[N+](=O)[O-] + CN -> CN=CCN(C)[N+](=O)[O-] + O: imine formation with methylamine; -22
CN(CC=O)[N+](=O)[O-] + C -> C=O + CCN(C)[N+](=O)[O-]: exchange of groups with methane; 35
CN(CC=O)[N+](=O)[O-] + [H][H] -> CN(CCO)[N+](=O)[O-]: hydrogenation of the C=O bond; -79
CN(CC=O)[N+](=O)[O-] + ClCl -> O=CCN(CCl)[N+](=O)[O-] + Cl: chlorination of a saturated carbon; -116
CN(CCF)[N+](=O)[O-] + ClCl -> O=[N+]([O-])N(CCl)CCF + Cl: chlorination of a saturated carbon; -119
CN(CCF)[N+](=O)[O-] + C -> CCF + CN(C)[N+](=O)[O-]: exchange of groups with methane; 13
CN(CCF)[N+](=O)[O-] + C -> CCN(C)[N+](=O)[O-] + CF: exchange of groups with methane; 21
CN(CCF)[N+](=O)[O-] + ClCl -> CN(CC(F)Cl)[N+](=O)[O-] + Cl: chlorination of a saturated carbon; -126
CN(CCN)[N+](=O)[O-] + C -> CCN + CN(C)[N+](=O)[O-]: exchange of groups with methane; 22
CN(CCN)[N+](=O)[O-] + ClCl -> NCCN(CCl)[N+](=O)[O-] + Cl: chlorination of a saturated carbon; -116
CN(CCN)[N+](=O)[O-] + ClCl -> CN(CC(N)Cl)[N+](=O)[O-] + Cl: chlorination of a saturated carbon; -147
CN(CCN)[N+](=O)[O-] + C -> CCN(C)[N+](=O)[O-] + CN: exchange of groups with methane; 21
CN(CCO)[N+](=O)[O-] -> CN(CC=O)[N+](=O)[O-] + [H][H]: loss of hydrogen from the alcohol; 79
CN(CCO)[N+](=O)[O-] + ClCl -> CN(C(Cl)CO)[N+](=O)[O-] + Cl: chlorination of a saturated carbon; -118
CN(CCO)[N+](=O)[O-] -> C=CN(C)[N+](=O)[O-] + O: loss of water; 31
CN(CCO)[N+](=O)[O-] + ClCl -> CN(CC(O)Cl)[N+](=O)[O-] + Cl: chlorination of a saturated carbon; -140
CN(CCO)[N+](=O)[O-] + C -> CCO + CN(C)[N+](=O)[O-]: exchange of groups with methane; 19
CN(CCO)[N+](=O)[O-] + C -> CCN(C)[N+](=O)[O-] + CO: exchange of groups with methane; 23
CN(CCl)[N+](=O)[O-] + ClCl -> CN(C(Cl)Cl)[N+](=O)[O-] + Cl: chlorination of a saturated carbon; -99
CN(CCl)[N+](=O)[O-] + ClCl -> O=[N+]([O-])N(CCl)CCl + Cl: chlorination of a saturated carbon; -105
CN(CCl)[N+](=O)[O-] + O -> CN(CO)[N+](=O)[O-] + Cl: exchange of chlorine for hydroxyl; 4
CN(CN)[N+](=O)[O-] + ClCl -> CN(C(N)Cl)[N+](=O)[O-] + Cl: chlorination of a saturated carbon; -127
CN(CN)[N+](=O)[O-] + ClCl -> NCN(CCl)[N+](=O)[O-] + Cl: chlorination of a saturated carbon; -116
CN(CS)[N+](=O)[O-] + ClCl -> O=[N+]([O-])N(CS)CCl + Cl: chlorination of a saturated carbon; -109
CN(CS)[N+](=O)[O-] + ClCl -> CN(C(S)Cl)[N+](=O)[O-] + Cl: chlorination of a saturated carbon; -102
CN(C[N+](=O)[O-])[N+](=O)[O-] + 3 [H][H] -> CN(CN)[N+](=O)[O-] + 2 O: reduction of the nitro group with hydrogen; -451
CN(C[N+](=O)[O-])[N+](=O)[O-] + ClCl -> O=[N+]([O-])CN(CCl)[N+](=O)[O-] + Cl: chlorination of a saturated carbon; -106
CN(C[N+](=O)[O-])[N+](=O)[O-] + ClCl -> CN(C(Cl)[N+](=O)[O-])[N+](=O)[O-] + Cl: chlorination of a saturated carbon; -87
CN(C[SiH3])[N+](=O)[O-] + ClCl -> CN(C([SiH3])Cl)[N+](=O)[O-] + Cl: chlorination of a saturated carbon; -126
CN(C[SiH3])[N+](=O)[O-] + ClCl -> O=[N+]([O-])N(C[SiH3])CCl + Cl: chlorination of a saturated carbon; -124
COCN(C)[N+](=O)[O-] + ClCl -> CN(COCCl)[N+](=O)[O-] + Cl: chlorination of a saturated carbon; -130
COCN(C)[N+](=O)[O-] + ClCl -> COC(Cl)N(C)[N+](=O)[O-] + Cl: chlorination of a saturated carbon; -128
C#CCCN=C=N + C -> C#C + CCCN=C=N: exchange of groups with methane; 29
C#CCCN=C=N + ClCl -> C#CCC(Cl)N=C=N + Cl: chlorination of a saturated carbon; -123
C#CCCN=C=N + [H][H] -> C=CCCN=C=N: hydrogenation of the C#C bond to C=C; -169
C#CCCN=C=N + ClCl -> C#CC(Cl)CN=C=N + Cl: chlorination of a saturated carbon; -110
C#CCCN=C=N + C -> C#CCC + CN=C=N: exchange of groups with methane; 20
C#CCN=C=N + C -> C#CC + CN=C=N: exchange of groups with methane; 3
C#CCN=C=N + ClCl -> C#CC(Cl)N=C=N + Cl: chlorination of a saturated carbon; -107
C#CCN=C=N + C -> C#C + CCN=C=N: exchange of groups with methane; 16
C#CCN=C=N + [H][H] -> C=CCN=C=N: hydrogenation of the C#C bond to C=C; -176